Computed proton affinities (isolated molecules, 298.15 K, machine-learned potential, ±2 kJ/mol):

ClC1CCN(Cl)CC1:

{"ion_formed": "ClC1CC[NH+](Cl)CC1", "atom": "N", "proton_affinity_kj_per_mol": 881.2}

CC(=O)c1cnccc1Br:

{"ion_formed": "CC(=O)c1c[nH+]ccc1Br", "atom": "N", "proton_affinity_kj_per_mol": 911.7}
{"ion_formed": "CC(=[OH+])c1cnccc1Br", "atom": "O", "proton_affinity_kj_per_mol": 845.3}

C#CC1CC(CC)CO1:

{"ion_formed": "C#CC1CC(CC)C[OH+]1", "atom": "O", "proton_affinity_kj_per_mol": 836.1}

CSc1nc2ccc(N(C)C)cc2[nH]1:

{"ion_formed": "CSc1[nH]c2cc(N(C)C)ccc2[nH+]1", "atom": "N", "proton_affinity_kj_per_mol": 986.3}
{"ion_formed": "CSc1nc2ccc([NH+](C)C)cc2[nH]1", "atom": "N", "proton_affinity_kj_per_mol": 960.7}
{"ion_formed": "C[SH+]c1nc2ccc(N(C)C)cc2[nH]1", "atom": "S", "proton_affinity_kj_per_mol": 835.2}

CSc1ccc(S(C)=O)s1:

{"ion_formed": "CSc1ccc(S(C)=[OH+])s1", "atom": "O", "proton_affinity_kj_per_mol": 909.4}
{"ion_formed": "C[SH+]c1ccc(S(C)=O)s1", "atom": "S", "proton_affinity_kj_per_mol": 820.4}

NCNC(N)=S:

{"ion_formed": "NCNC(N)=[SH+]", "atom": "S", "proton_affinity_kj_per_mol": 930.9}
{"ion_formed": "NC(=S)NC[NH3+]", "atom": "N", "proton_affinity_kj_per_mol": 930.3}